Vibrations of Nc1ccc([C@H](Cc2ccccc2)N=O)cc1, C14H14N2O, calculated (isolated molecules, harmonic):

Frequencies (harmonic, cm-1): 21, 33, 41, 56, 76, 105, 158, 180, 270, 281, 290, 341, 362, 385, 410, 414, 425, 481, 509, 542, 581, 606, 628, 631, 650, 711, 739, 766, 778, 822, 830, 837, 851, 859, 925, 944, 959, 973, 982, 987, 1005, 1019, 1033, 1048, 1050, 1091, 1106, 1145, 1171, 1182, 1199, 1200, 1222, 1233, 1279, 1308, 1318, 1336, 1348, 1356, 1363, 1381, 1473, 1488, 1493, 1533, 1558, 1589, 1633, 1633, 1654, 1658, 1675, 3046, 3059, 3101, 3167, 3170, 3172, 3176, 3186, 3187, 3192, 3196, 3207, 3568, 3671
Zero-point energy: 157.7 kcal/mol
Entropy at 298.15 K (vibrations below 60 cm^-1 counted as 60): 517.2 J/(mol K)
Rotational constants (GHz): 0.574, 0.375, 0.256